Proton affinities of CCC1CCN(C(C)(C)C)C(=O)C1 (calculated, isolated molecules, 298.15 K, ±2 kJ/mol):

ion formed: atom, proton affinity (kJ/mol)
CCC1CCN(C(C)(C)C)C(=[OH+])C1: O, 945